Distorted molecules: computed positions (Å) and forces (eV/Å, ±0.009); atoms in the order of the SMILES, hydrogens last

**C#CC/C(CSC)=N\O**

Energy above the relaxed shape: 0.292 eV

atom x y z Fx Fy Fz
C1 -1.618 -1.895 2.254 -0.612 -4.389 2.827
C2 -1.454 -0.877 1.694 0.382 2.138 -1.602
C3 -1.263 0.323 0.932 0.147 1.561 -0.425
C4 -0.605 0.124 -0.438 0.008 0.214 0.419
C5 0.300 -1.035 -0.646 0.558 0.234 -1.585
S6 1.845 -0.882 0.295 -0.266 -0.138 -0.096
C7 2.581 0.467 -0.628 0.488 0.546 1.688
N8 -0.681 0.959 -1.412 -0.645 0.282 0.872
O9 -1.520 2.064 -1.026 0.482 0.667 -2.023
H10 -1.737 -2.816 2.864 0.146 1.401 -1.007
H11 -0.624 1.017 1.528 -0.349 -0.350 -0.498
H12 -2.225 0.850 0.793 0.460 -0.258 0.007
H13 -0.153 -1.938 -0.306 -0.346 -0.639 0.243
H14 0.510 -1.126 -1.754 -0.078 0.058 1.248
H15 2.746 0.190 -1.632 0.197 -0.283 -1.149
H16 1.940 1.351 -0.566 0.255 -0.073 -0.068
H17 3.556 0.651 -0.118 -0.749 0.052 -0.498
H18 -1.505 2.610 -1.868 -0.079 -1.025 1.644

**C[C@H](O)/C=C/Cc1ccccc1**

Energy above the relaxed shape: 0.525 eV

atom x y z Fx Fy Fz
C1 1.617 2.689 -1.568 1.037 0.705 1.971
C2 2.225 1.338 -1.156 -2.587 -0.022 -1.497
O3 2.486 0.644 -2.395 -0.293 1.762 0.159
C4 1.229 0.560 -0.323 0.057 -0.009 -0.068
C5 1.528 0.096 0.898 -1.739 -0.563 -0.161
C6 0.510 -0.711 1.784 3.766 0.336 0.047
C7 -0.773 -1.000 1.198 -0.324 -0.338 -0.438
C8 -0.946 -2.133 0.429 -1.983 0.191 -0.908
C9 -2.217 -2.354 -0.188 2.132 -1.820 -0.430
C10 -3.242 -1.485 -0.048 -0.665 2.254 1.366
C11 -3.059 -0.309 0.750 0.283 -0.430 -0.342
C12 -1.797 -0.097 1.361 -2.645 -0.077 -1.076
H13 2.349 3.270 -2.133 -0.139 -0.121 -0.067
H14 1.415 3.264 -0.608 0.106 -0.580 -1.178
H15 0.707 2.604 -2.122 -0.450 -0.288 -0.296
H16 3.106 1.491 -0.604 1.367 0.177 0.697
H17 2.715 -0.224 -2.158 0.475 -1.743 0.305
H18 0.226 0.392 -0.765 0.732 0.113 0.281
H19 2.506 0.263 1.316 0.193 0.015 0.177
H20 1.063 -1.648 1.995 -0.383 0.309 0.146
H21 0.469 -0.159 2.715 -0.324 -0.005 0.314
H22 -0.129 -2.788 0.218 0.318 -0.373 0.100
H23 -2.350 -3.254 -0.824 0.138 0.673 0.537
H24 -4.197 -1.662 -0.496 -0.270 -0.098 -0.241
H25 -3.891 0.426 0.838 0.883 -0.682 0.053
H26 -1.671 0.797 1.916 0.318 0.618 0.547

**O=[N+]([O-])[C@H]1CN1**

Energy above the relaxed shape: 0.350 eV

atom x y z Fx Fy Fz
O1 1.121 1.439 -0.579 0.013 0.036 0.025
N2 1.211 0.564 0.271 0.388 -0.137 -0.153
O3 2.048 0.513 1.155 -0.031 0.034 0.009
C4 0.219 -0.530 0.240 1.548 0.069 0.120
C5 -1.110 -0.039 0.064 -4.356 -3.449 2.590
N6 -0.481 -0.752 -0.995 0.441 0.243 -1.110
H7 0.558 -1.366 0.827 -0.148 0.051 0.097
H8 -1.954 -0.689 0.586 1.760 1.547 -1.025
H9 -1.354 0.967 0.046 0.060 1.805 -0.327
H10 -0.183 -0.046 -1.661 0.325 -0.196 -0.226

**[N-]=[N+]=CC(=O)CCF**

Energy above the relaxed shape: 0.173 eV

atom x y z Fx Fy Fz
N1 -1.177 -2.072 -2.947 -1.899 -2.743 -1.929
N2 -0.636 -1.307 -2.387 2.345 3.464 2.331
C3 0.014 -0.387 -1.649 -0.672 -1.445 -0.267
C4 0.040 -0.665 -0.251 -0.544 0.100 0.751
O5 -0.511 -1.630 0.256 -0.016 -0.339 -0.080
C6 0.732 0.340 0.636 1.755 0.488 -0.415
C7 -0.147 0.928 1.686 -1.341 0.105 -0.624
F8 -1.136 1.703 1.012 0.584 -0.356 0.586
H9 0.385 0.453 -2.153 0.335 0.746 -0.542
H10 1.580 -0.188 1.127 -0.501 0.284 -0.267
H11 1.165 1.157 0.022 -0.168 -0.403 0.392
H12 0.340 1.564 2.403 0.394 0.360 -0.026
H13 -0.665 0.151 2.225 -0.273 -0.263 0.089